## Calculated effects of one substituent (gas phase, 298.15 K, machine-learned potential, ±0.019 eV)

### Addition of methanol to the carbonyl group with CO

substituent	molecule	product	reaction enthalpy (eV)
methylthio	CSC(=O)C=O	COC(O)C(=O)SC	-0.746
trifluoromethoxy	O=CC(=O)OC(F)(F)F	COC(O)C(=O)OC(F)(F)F	-0.745
phenoxy	O=CC(=O)Oc1ccccc1	COC(O)C(=O)Oc1ccccc1	-0.728
methoxy	COC(=O)C=O	COC(=O)C(O)OC	-0.715
acetoxy	CC(=O)OC(=O)C=O	COC(O)C(=O)OC(C)=O	-0.686
H	glyoxal (O=CC=O)	COC(O)C=O	-0.670
acetamido	CC(=O)NC(=O)C=O	COC(O)C(=O)NC(C)=O	-0.631
amino	NC(=O)C=O	COC(O)C(N)=O	-0.620

### Bond dissociation enthalpy

substituent	molecule	product	bond dissociation enthalpy (eV)
silyl	[SiH3]c1ncccc1S	[SiH3]c1nc[c]cc1S + [H]	4.882
dimethoxyphosphoryl	COP(=O)(OC)c1ncccc1S	COP(=O)(OC)c1nc[c]cc1S + [H]	4.901
isopropenyl	C=C(C)c1ncccc1S	C=C(C)c1nc[c]cc1S + [H]	4.914
phenyl	Sc1cccnc1-c1ccccc1	Sc1c[c]cnc1-c1ccccc1 + [H]	4.915
propynyl	CC#Cc1ncccc1S	CC#Cc1nc[c]cc1S + [H]	4.916
4-chlorophenyl	Sc1cccnc1-c1ccc(Cl)cc1	Sc1c[c]cnc1-c1ccc(Cl)cc1 + [H]	4.920
phosphono	O=P(O)(O)c1ncccc1S	O=P(O)(O)c1nc[c]cc1S + [H]	4.935
nitrosooxy	O=NOc1ncccc1S	O=NOc1nc[c]cc1S + [H]	4.955

### Proton affinity

substituent	molecule	product	proton affinity (eV)
formyl	O=Cc1cnn[nH]1	O=Cc1cn[nH+][nH]1	8.427
methylsulfonyl	CS(=O)(=O)c1cnn[nH]1	CS(=O)(=O)c1cn[nH+][nH]1	8.428
carboxy	O=C(O)c1cnn[nH]1	O=C(O)c1cn[nH+][nH]1	8.509
trifluoromethoxy	FC(F)(F)Oc1cnn[nH]1	FC(F)(F)Oc1cn[nH+][nH]1	8.591
fluoromethyl	FCc1cnn[nH]1	FCc1cn[nH+][nH]1	8.802
vinyl	C=Cc1cnn[nH]1	C=Cc1cn[nH+][nH]1	8.943
propargyl	C#CCc1cnn[nH]1	C#CCc1cn[nH+][nH]1	9.006
isopropyl	CC(C)c1cnn[nH]1	CC(C)c1cn[nH+][nH]1	9.085